Tautomers (computed, isolated molecules, 298.15 K, ±0.5 kcal/mol):

| tautomer A | tautomer B | ΔH (A to B) (kcal/mol) | ΔG (A to B) (kcal/mol) |
| --- | --- | --- | --- |
| C=CC1CCCC(C(=O)O)N1 | C=CC1CCCC(=C(O)O)N1 | 21.4 | 21.3 |
| CC(=O)c1coc([N+](=O)[O-])n1 | C=C(O)c1coc([N+](=O)[O-])n1 | 10.0 | 10.7 |